Heats of reaction (computed, gas phase, 298.15 K, ±4 kJ/mol):

reaction: ΔH (kJ/mol), ΔG (kJ/mol)
N#CC1CCN(c2ccccc2)C(=O)C1 + ClCl (chlorine) → N#CC1CCN(c2ccccc2Cl)C(=O)C1 + Cl (hydrogen chloride): -124, -122
N#CC1CCN(c2ccccc2)C(=O)C1 + O[N+](=O)[O-] (nitric acid) → N#CC1CCN(c2cccc([N+](=O)[O-])c2)C(=O)C1 + O (water): -127, -120